**Conformers, computed (gas phase, atoms numbered as in the SMILES, hydrogens last, ±0.1 kcal/mol)**

**CN(C)[C@H](O)/C=C/C(=O)[SiH3]**

{"conformer": "1", "shape": "C1-N2-C4-O5 -67°; N2-C4-O5-H18 74°; N2-C4-C6-C7 134°; C6-C7-C8-O9 179°", "energy_above_the_lowest_kcal_per_mol": 0.00}
{"conformer": "2", "shape": "C1-N2-C4-O5 71°; N2-C4-O5-H18 44°; N2-C4-C6-C7 121°; C6-C7-C8-O9 -180°", "energy_above_the_lowest_kcal_per_mol": 0.32}
{"conformer": "3", "shape": "C1-N2-C4-O5 53°; N2-C4-O5-H18 68°; N2-C4-C6-C7 -27°; C6-C7-C8-O9 -178°", "energy_above_the_lowest_kcal_per_mol": 0.79}
{"conformer": "4", "shape": "C1-N2-C4-O5 173°; N2-C4-O5-H18 -48°; N2-C4-C6-C7 -129°; C6-C7-C8-O9 -180°", "energy_above_the_lowest_kcal_per_mol": 0.88}
{"conformer": "5", "shape": "C1-N2-C4-O5 71°; N2-C4-O5-H18 44°; N2-C4-C6-C7 121°; C6-C7-C8-O9 1°", "energy_above_the_lowest_kcal_per_mol": 1.59}

**CN(C)[C@H](O)/C=C\C(=O)[SiH3]**

{"conformer": "1", "shape": "C1-N2-C4-O5 -69°; N2-C4-O5-H18 72°; N2-C4-C6-C7 -30°; C6-C7-C8-O9 148°", "energy_above_the_lowest_kcal_per_mol": 0.00}
{"conformer": "2", "shape": "C1-N2-C4-O5 -73°; N2-C4-O5-H18 165°; N2-C4-C6-C7 -166°; C6-C7-C8-O9 -17°; hydrogen bond O5-H···O9 1.96 Å", "energy_above_the_lowest_kcal_per_mol": 1.71}
{"conformer": "3", "shape": "C1-N2-C4-O5 -65°; N2-C4-O5-H18 -80°; N2-C4-C6-C7 105°; C6-C7-C8-O9 -9°; hydrogen bond O5-H···O9 1.75 Å", "energy_above_the_lowest_kcal_per_mol": 2.00}
{"conformer": "4", "shape": "C1-N2-C4-O5 -64°; N2-C4-O5-H18 -80°; N2-C4-C6-C7 109°; C6-C7-C8-O9 -16°; hydrogen bond O5-H···O9 1.76 Å", "energy_above_the_lowest_kcal_per_mol": 2.08}
{"conformer": "5", "shape": "C1-N2-C4-O5 68°; N2-C4-O5-H18 49°; N2-C4-C6-C7 -100°; C6-C7-C8-O9 16°", "energy_above_the_lowest_kcal_per_mol": 3.30}